## Bond dissociation enthalpies, calculated (gas phase, 298.15 K, machine-learned potential, ±0.6 kcal/mol)

### O=C(O)c1cccc(C2CC2)c1

bond,radicals formed,bond dissociation enthalpy (kcal/mol)
C-O,O=[C]c1cccc(C2CC2)c1 + hydroxyl radical ([OH]),109.5
C-C,O=[C]O + [c]1cccc(C2CC2)c1,107.1
C-C,O=C(O)c1c[c]ccc1 + [CH]1CC1,113.3
O-H,[O]C(=O)c1cccc(C2CC2)c1 + hydrogen atom ([H]),109.3
C-H,O=C(O)c1[c]ccc(C2CC2)c1 + hydrogen atom ([H]),114.3
C-H,O=C(O)c1c[c]cc(C2CC2)c1 + hydrogen atom ([H]),112.9
C-H,O=C(O)c1cc[c]c(C2CC2)c1 + hydrogen atom ([H]),112.4
C-H,O=C(O)c1cccc([C]2CC2)c1 + hydrogen atom ([H]),98.2
C-H,O=C(O)c1cccc(C2[CH]C2)c1 + hydrogen atom ([H]),108.3
C-H,O=C(O)c1[c]c(C2CC2)ccc1 + hydrogen atom ([H]),113.3

### CC#CCN(C)C(=O)Cc1ccc(C#N)cc1

bond,radicals formed,bond dissociation enthalpy (kcal/mol)
C-C,methyl radical ([CH3]) + [C]#CCN(C)C(=O)Cc1ccc(C#N)cc1,126.9
C-C,[C]#CC + [CH2]N(C)C(=O)Cc1ccc(C#N)cc1,116.3
C-N,[CH2]C#CC + C[N]C(=O)Cc1ccc(C#N)cc1,78.2
C-N,CC#CC[N]C(=O)Cc1ccc(C#N)cc1 + methyl radical ([CH3]),90.0
C-N,CC#CC[N]C + N#Cc1ccc(C[C]=O)cc1,93.9
C-C,CC#CCN(C)[C]=O + [CH2]c1ccc(C#N)cc1,73.9
C-C,[CH2]C(=O)N(C)CC#CC + N#Cc1cc[c]cc1,101.7
C-C,CC#CCN(C)C(=O)Cc1cc[c]cc1 + [C]#N,134.6
C-H,[CH2]C#CCN(C)C(=O)Cc1ccc(C#N)cc1 + hydrogen atom ([H]),91.4
C-H,CC#C[CH]N(C)C(=O)Cc1ccc(C#N)cc1 + hydrogen atom ([H]),83.6
C-H,[CH2]N(CC#CC)C(=O)Cc1ccc(C#N)cc1 + hydrogen atom ([H]),94.2
C-H,CC#CCN(C)C(=O)[CH]c1ccc(C#N)cc1 + hydrogen atom ([H]),87.1
C-H,CC#CCN(C)C(=O)Cc1[c]cc(C#N)cc1 + hydrogen atom ([H]),113.0
C-H,CC#CCN(C)C(=O)Cc1c[c]c(C#N)cc1 + hydrogen atom ([H]),114.2

### CS(=O)(=O)c1cc(C2CC2)cc([N+](=O)[O-])c1

bond,radicals formed,bond dissociation enthalpy (kcal/mol)
C-S,methyl radical ([CH3]) + O=[N+]([O-])c1cc(C2CC2)cc([S](=O)=O)c1,72.4
C-S,C[S](=O)=O + O=[N+]([O-])c1c[c]cc(C2CC2)c1,81.8
C-C,CS(=O)(=O)c1c[c]cc([N+](=O)[O-])c1 + [CH]1CC1,115.1
C-H,[CH2]S(=O)(=O)c1cc(C2CC2)cc([N+](=O)[O-])c1 + hydrogen atom ([H]),104.4
C-H,CS(=O)(=O)c1[c]c(C2CC2)cc([N+](=O)[O-])c1 + hydrogen atom ([H]),114.5
C-H,CS(=O)(=O)c1cc([C]2CC2)cc([N+](=O)[O-])c1 + hydrogen atom ([H]),98.3
C-H,CS(=O)(=O)c1cc(C2[CH]C2)cc([N+](=O)[O-])c1 + hydrogen atom ([H]),108.7
C-H,CS(=O)(=O)c1cc(C2CC2)[c]c([N+](=O)[O-])c1 + hydrogen atom ([H]),115.2
C-H,CS(=O)(=O)c1[c]c([N+](=O)[O-])cc(C2CC2)c1 + hydrogen atom ([H]),117.3
C-N,CS(=O)(=O)c1c[c]cc(C2CC2)c1 + O=[N+][O-],72.1

### Clc1csnn1

bond,radicals formed,bond dissociation enthalpy (kcal/mol)
C-Cl,chlorine atom ([Cl]) + [c]1csnn1,97.3
C-H,Clc1[c]snn1 + hydrogen atom ([H]),120.0

### O=S(=O)(Nc1ccnnc1)c1cc2c(c3ccccc13)CCS2

bond,radicals formed,bond dissociation enthalpy (kcal/mol)
N-S,O=[S](=O)c1cc2c(c3ccccc13)CCS2 + [NH]c1ccnnc1,65.3
C-N,[NH]S(=O)(=O)c1cc2c(c3ccccc13)CCS2 + [c]1ccnnc1,103.8
C-S,O=[S](=O)Nc1ccnnc1 + [c]1cc2c(c3ccccc13)CCS2,86.5
N-H,O=S(=O)([N]c1ccnnc1)c1cc2c(c3ccccc13)CCS2 + hydrogen atom ([H]),96.9
C-H,O=S(=O)(Nc1[c]cnnc1)c1cc2c(c3ccccc13)CCS2 + hydrogen atom ([H]),113.1
C-H,O=S(=O)(Nc1c[c]nnc1)c1cc2c(c3ccccc13)CCS2 + hydrogen atom ([H]),109.2
C-H,O=S(=O)(Nc1[c]nncc1)c1cc2c(c3ccccc13)CCS2 + hydrogen atom ([H]),107.9
C-H,O=S(=O)(Nc1ccnnc1)c1[c]c2c(c3ccccc13)CCS2 + hydrogen atom ([H]),114.9
C-H,O=S(=O)(Nc1ccnnc1)c1cc2c(c3[c]cccc13)CCS2 + hydrogen atom ([H]),112.6
C-H,O=S(=O)(Nc1ccnnc1)c1cc2c(c3c[c]ccc13)CCS2 + hydrogen atom ([H]),113.1
C-H,O=S(=O)(Nc1ccnnc1)c1cc2c(c3cc[c]cc13)CCS2 + hydrogen atom ([H]),113.1
C-H,O=S(=O)(Nc1ccnnc1)c1cc2c(c3ccc[c]c13)CCS2 + hydrogen atom ([H]),111.5
C-H,O=S(=O)(Nc1ccnnc1)c1cc2c(c3ccccc13)[CH]CS2 + hydrogen atom ([H]),81.5
C-H,O=S(=O)(Nc1ccnnc1)c1cc2c(c3ccccc13)C[CH]S2 + hydrogen atom ([H]),90.6

### CC(CBr)CC(F)(F)F

bond,radicals formed,bond dissociation enthalpy (kcal/mol)
C-C,methyl radical ([CH3]) + FC(F)(F)C[CH]CBr,86.3
C-C,C[CH]CC(F)(F)F + [CH2]Br,88.0
C-Br,[CH2]C(C)CC(F)(F)F + bromine atom ([Br]),71.7
C-C,C[CH]CBr + [CH2]C(F)(F)F,87.5
C-C,[CH2]C(C)CBr + F[C](F)F,100.7
C-F,CC(CBr)C[C](F)F + fluorine atom ([F]),126.8
C-H,[CH2]C(CBr)CC(F)(F)F + hydrogen atom ([H]),102.3
C-H,C[C](CBr)CC(F)(F)F + hydrogen atom ([H]),94.1
C-H,CC([CH]Br)CC(F)(F)F + hydrogen atom ([H]),99.2
C-H,CC([CH]C(F)(F)F)CBr + hydrogen atom ([H]),102.4